Conformers (computed, isolated molecules, atoms numbered as in the SMILES, hydrogens last, ±0.004 eV)

FC[SiH2]OCc1ccncc1:

conformer,shape,relative energy (eV)
1,F1-C2-Si3-O4 62°; C2-Si3-O4-C5 -69°; Si3-O4-C5-C6 -167°; O4-C5-C6-C7 -178°,0.000
2,F1-C2-Si3-O4 -59°; C2-Si3-O4-C5 -76°; Si3-O4-C5-C6 71°; O4-C5-C6-C7 43°,0.011
3,F1-C2-Si3-O4 70°; C2-Si3-O4-C5 -53°; Si3-O4-C5-C6 103°; O4-C5-C6-C7 58°,0.014
4,F1-C2-Si3-O4 -61°; C2-Si3-O4-C5 72°; Si3-O4-C5-C6 76°; O4-C5-C6-C7 42°,0.022

O=C(O)N1CCC(Br)CC1:

conformer,shape,relative energy (eV)
1,O1-C2-O3-H11 2°; O1-C2-N4-C5 169°,0.000
2,O1-C2-O3-H11 1°; O1-C2-N4-C5 8°,0.012
3,O1-C2-O3-H11 1°; O1-C2-N4-C5 4°,0.221
4,O1-C2-O3-H11 1°; O1-C2-N4-C5 177°,0.224
5,O1-C2-O3-H11 164°; O1-C2-N4-C5 147°,0.329

C[S@@](=O)[C@@H]1[C@@H]2C[C@@H]21:

conformer,shape,relative energy (eV)
1,C1-S2-C4-C5 159°,0.000
2,C1-S2-C4-C5 -75°,0.065

O=C[C@@H]1O[C@@H]1Cc1ccccc1:

conformer,shape,relative energy (eV)
1,O1-C2-C3-O4 -160°; O4-C5-C6-C7 -164°; C5-C6-C7-C8 85°,0.000
2,O1-C2-C3-O4 -160°; O4-C5-C6-C7 -164°; C5-C6-C7-C8 90°,0.001
3,O1-C2-C3-O4 -170°; O4-C5-C6-C7 -45°; C5-C6-C7-C8 75°,0.019

CC(C)C/C(=N/O)C(N)=O:

conformer,shape,relative energy (eV)
1,C1-C2-C4-C5 174°; C2-C4-C5-N6 114°; C5-N6-O7-H20 -179°; C4-C5-C8-N9 152°; C5-C8-N9-H21 19°; hydrogen bond N9-H···O7 1.97 Å,0.000
2,C1-C2-C4-C5 59°; C2-C4-C5-N6 93°; C5-N6-O7-H20 -179°; C4-C5-C8-N9 152°; C5-C8-N9-H21 19°; hydrogen bond N9-H···O7 1.96 Å,0.038
3,C1-C2-C4-C5 61°; C2-C4-C5-N6 100°; C5-N6-O7-H20 -178°; C4-C5-C8-N9 146°; C5-C8-N9-H21 22°; hydrogen bond N9-H···O7 2.00 Å,0.052
4,C1-C2-C4-C5 -168°; C2-C4-C5-N6 12°; C5-N6-O7-H20 180°; C4-C5-C8-N9 163°; C5-C8-N9-H21 13°; hydrogen bond N9-H···O7 1.93 Å,0.069

CC(C)C/C(=N\O)C(N)=O:

conformer,shape,relative energy (eV)
1,C1-C2-C4-C5 64°; C2-C4-C5-N6 -102°; C5-N6-O7-H20 -179°; C4-C5-C8-N9 -173°; C5-C8-N9-H21 -7°,0.000
2,C1-C2-C4-C5 -178°; C2-C4-C5-N6 79°; C5-N6-O7-H20 179°; C4-C5-C8-N9 174°; C5-C8-N9-H21 7°,0.002
3,C1-C2-C4-C5 60°; C2-C4-C5-N6 94°; C5-N6-O7-H20 177°; C4-C5-C8-N9 166°; C5-C8-N9-H21 12°,0.043